Computed enthalpies of isomers of C8H12NO2P (gas phase, 298.15 K, from a machine-learned potential, ±0.01 eV)

isomer: enthalpy above the lowest of these (eV)
CP(C)CC(=O)/C=C(\O)CC#N: 0.000
CP(C)CC(=O)/C=C(/O)CC#N: 0.447